Isomers of C6H5NO (computed, gas phase, 298.15 K, machine-learned potential, ±0.4 kcal/mol)

isomer: relative enthalpy (kcal/mol)
- CC#C[C@H]1O[C@@H]1C#N: 57.3
- N#CC=C=C[C@H]1CO1: 56.3
- C#CCc1cnco1: 33.7
- C#Cc1coc(C)n1: 26.6
- Cc1cocc1C#N: 0.0